A molecule relaxed and distorted: computed positions (Å); atoms in the order of the SMILES, hydrogens last

# COC(=O)CC(CCl)(OC)OC

97.7 kJ/mol higher:
Positions:
C1 0.397 1.378 -3.480
O2 -0.283 1.280 -2.222
C3 0.529 1.288 -1.153
O4 1.727 1.377 -1.236
C5 -0.245 1.173 0.133
C6 0.072 -0.123 0.880
C7 1.507 -0.177 1.400
Cl8 1.808 1.060 2.639
O9 0.016 -1.257 0.044
C10 -1.254 -1.513 -0.544
O11 -0.892 -0.174 1.894
C12 -0.746 -1.248 2.811
H13 -0.383 1.402 -4.231
H14 0.997 2.284 -3.514
H15 1.045 0.517 -3.623
H16 -1.313 1.217 -0.058
H17 0.029 2.007 0.778
H18 1.696 -1.149 1.844
H19 2.195 0.000 0.582
H20 -2.039 -1.528 0.211
H21 -1.498 -0.771 -1.306
H22 -1.154 -2.785 -1.147
H23 -1.676 -1.295 3.371
H24 0.077 -1.065 3.502
H25 -0.588 -2.193 2.290

Relaxed:
Positions:
C1 0.397 1.378 -3.480
O2 -0.283 1.280 -2.222
C3 0.529 1.288 -1.153
O4 1.727 1.377 -1.236
C5 -0.245 1.173 0.133
C6 0.072 -0.123 0.880
C7 1.507 -0.177 1.400
Cl8 1.808 1.060 2.639
O9 0.016 -1.257 0.044
C10 -1.254 -1.513 -0.544
O11 -0.892 -0.174 1.894
C12 -0.746 -1.248 2.811
H13 -0.383 1.402 -4.231
H14 0.997 2.284 -3.514
H15 1.045 0.517 -3.623
H16 -1.313 1.217 -0.058
H17 0.029 2.007 0.778
H18 1.696 -1.149 1.844
H19 2.195 0.000 0.582
H20 -2.039 -1.528 0.211
H21 -1.498 -0.771 -1.306
H22 -1.176 -2.491 -1.009
H23 -1.676 -1.295 3.371
H24 0.077 -1.065 3.502
H25 -0.588 -2.193 2.290